## Conformers, calculated (isolated molecules, atoms numbered as in the SMILES, hydrogens last, from a machine-learned potential, ±0.4 kJ/mol)

### C=C[C@H](NC(C)=O)OC/C=C\SC

conformer,shape,energy above the lowest (kJ/mol)
1,C1-C2-C3-N4 -125°; C2-C3-N4-C5 131°; C3-N4-C5-C6 170°; C2-C3-O8-C9 -94°; C3-O8-C9-C10 -79°,0.00
2,C1-C2-C3-N4 112°; C2-C3-N4-C5 151°; C3-N4-C5-C6 172°; C2-C3-O8-C9 -88°; C3-O8-C9-C10 -72°,0.78
3,C1-C2-C3-N4 115°; C2-C3-N4-C5 154°; C3-N4-C5-C6 170°; C2-C3-O8-C9 -91°; C3-O8-C9-C10 -83°,2.51
4,C1-C2-C3-N4 -123°; C2-C3-N4-C5 156°; C3-N4-C5-C6 171°; C2-C3-O8-C9 -88°; C3-O8-C9-C10 -82°,5.63
5,C1-C2-C3-N4 -117°; C2-C3-N4-C5 165°; C3-N4-C5-C6 173°; C2-C3-O8-C9 -117°; C3-O8-C9-C10 74°,7.45

### C=C[C@H](C)CCCC

conformer,shape,energy above the lowest (kJ/mol)
1,C1-C2-C3-C4 -117°; C2-C3-C5-C6 -63°; C3-C5-C6-C7 -178°; C5-C6-C7-C8 180°,0.00
2,C1-C2-C3-C4 -117°; C2-C3-C5-C6 -60°; C3-C5-C6-C7 -62°; C5-C6-C7-C8 -175°,0.83
3,C1-C2-C3-C4 -116°; C2-C3-C5-C6 -59°; C3-C5-C6-C7 -59°; C5-C6-C7-C8 -58°,2.38
4,C1-C2-C3-C4 -117°; C2-C3-C5-C6 -63°; C3-C5-C6-C7 -174°; C5-C6-C7-C8 -64°,2.41
5,C1-C2-C3-C4 -117°; C2-C3-C5-C6 -64°; C3-C5-C6-C7 179°; C5-C6-C7-C8 65°,2.60

### CC#CCC(=O)NCC(F)(F)F

conformer,shape,energy above the lowest (kJ/mol)
1,C3-C4-C5-O6 178°; C4-C5-N7-C8 178°; C5-N7-C8-C9 -109°; N7-C8-C9-F10 -60°,0.00
2,C3-C4-C5-O6 179°; C4-C5-N7-C8 179°; C5-N7-C8-C9 -111°; N7-C8-C9-F10 -59°,0.02
3,C3-C4-C5-O6 180°; C4-C5-N7-C8 -178°; C5-N7-C8-C9 110°; N7-C8-C9-F10 178°,0.04
4,C3-C4-C5-O6 179°; C4-C5-N7-C8 177°; C5-N7-C8-C9 -110°; N7-C8-C9-F10 60°,0.07

### C=C(CO/C=C/C(F)F)C(C)=O

conformer,shape,energy above the lowest (kJ/mol)
1,C1-C2-C3-O4 107°; C2-C3-O4-C5 177°; C3-O4-C5-C6 1°; C5-C6-C7-F8 123°; C1-C2-C10-C11 -10°,0.00
2,C1-C2-C3-O4 3°; C2-C3-O4-C5 82°; C3-O4-C5-C6 -170°; C5-C6-C7-F8 -119°; C1-C2-C10-C11 0°,0.38
3,C1-C2-C3-O4 -5°; C2-C3-O4-C5 -83°; C3-O4-C5-C6 5°; C5-C6-C7-F8 2°; C1-C2-C10-C11 0°,0.91
4,C1-C2-C3-O4 -105°; C2-C3-O4-C5 -176°; C3-O4-C5-C6 0°; C5-C6-C7-F8 125°; C1-C2-C10-C11 10°,4.08
5,C1-C2-C3-O4 2°; C2-C3-O4-C5 -179°; C3-O4-C5-C6 -174°; C5-C6-C7-F8 -2°; C1-C2-C10-C11 -1°,5.28

### C=C(CO/C=C\C(F)F)C(C)=O

conformer,shape,energy above the lowest (kJ/mol)
1,C1-C2-C3-O4 -3°; C2-C3-O4-C5 -80°; C3-O4-C5-C6 168°; C5-C6-C7-F8 -114°; C1-C2-C10-C11 0°,0.00
2,C1-C2-C3-O4 0°; C2-C3-O4-C5 180°; C3-O4-C5-C6 180°; C5-C6-C7-F8 122°; C1-C2-C10-C11 0°,2.31
3,C1-C2-C3-O4 -96°; C2-C3-O4-C5 -90°; C3-O4-C5-C6 171°; C5-C6-C7-F8 -122°; C1-C2-C10-C11 7°,4.66
4,C1-C2-C3-O4 -110°; C2-C3-O4-C5 72°; C3-O4-C5-C6 -156°; C5-C6-C7-F8 -120°; C1-C2-C10-C11 10°,7.58
5,C1-C2-C3-O4 106°; C2-C3-O4-C5 172°; C3-O4-C5-C6 -168°; C5-C6-C7-F8 -110°; C1-C2-C10-C11 -9°,9.65

### O=C(C[SiH3])C(=O)CC1CCC1

conformer,shape,energy above the lowest (kJ/mol)
1,O1-C2-C3-Si4 -93°; O1-C2-C5-O6 -173°; C2-C5-C7-C8 75°; C5-C7-C8-C9 168°,0.00
2,O1-C2-C3-Si4 -91°; O1-C2-C5-O6 -178°; C2-C5-C7-C8 174°; C5-C7-C8-C9 -174°,0.30
3,O1-C2-C3-Si4 -90°; O1-C2-C5-O6 177°; C2-C5-C7-C8 -78°; C5-C7-C8-C9 -65°,1.60
4,O1-C2-C3-Si4 89°; O1-C2-C5-O6 -173°; C2-C5-C7-C8 89°; C5-C7-C8-C9 -174°,2.33
5,O1-C2-C3-Si4 -91°; O1-C2-C5-O6 -177°; C2-C5-C7-C8 176°; C5-C7-C8-C9 -74°,3.37